## Computed electron affinities of radicals (gas phase, 298.15 K, machine-learned potential, ±2 kJ/mol)

radical,anion,electron affinity (kJ/mol)
C=C[C](OC=N)S(C)=O,C=C[C-](OC=N)S(C)=O,170.3
[CH2]S(=O)C(C=C)OC=N,C=CC(OC=N)S([CH2-])=O,186.4